**Calculated bond lengths and angles (isolated molecules, atoms numbered as in the SMILES, hydrogens last)**

**CN(C)[C@@H]1CC[C@@H](CCc2nccnn2)[C@H](OC(F)(F)F)C1**

bond: length (Å)
- C1-N2: 1.456
- N2-C3: 1.456
- N2-C4: 1.465
- C4-C5: 1.526
- C5-C6: 1.524
- C6-C7: 1.526
- C7-C8: 1.526
- C8-C9: 1.533
- C9-C10: 1.496
- C10:N11: 1.344
- N11:C12: 1.323
- C12:C13: 1.391
- C13:N14: 1.328
- N14:N15: 1.329
- C7-C16: 1.517
- C16-O17: 1.453
- O17-C18: 1.331
- C18-F19: 1.342
- C18-F20: 1.343
- C18-F21: 1.321
- C16-C22: 1.517
- C22-C4: 1.528
- N15:C10: 1.337

angle: value (degrees)
- C1-N2-C3: 108.5
- C1-N2-C4: 111.8
- C3-N2-C4: 111.7
- N2-C4-C5: 111.3
- N2-C4-C22: 110.4
- C5-C4-C22: 109.1
- C4-C5-C6: 112.3
- C5-C6-C7: 112.7
- C6-C7-C8: 112.8
- C6-C7-C16: 107.7
- C8-C7-C16: 111.4
- C7-C8-C9: 114.2
- C8-C9-C10: 111.4
- C9-C10-N11: 118.2

**CN(C)[C@@H]1CC[C@H](CCc2nccnn2)[C@@H](OC(F)(F)F)C1**

bond: length (Å)
- C1-N2: 1.451
- N2-C3: 1.451
- N2-C4: 1.463
- C4-C5: 1.524
- C5-C6: 1.528
- C6-C7: 1.532
- C7-C8: 1.532
- C8-C9: 1.531
- C9-C10: 1.498
- C10:N11: 1.345
- N11:C12: 1.320
- C12:C13: 1.395
- C13:N14: 1.325
- N14:N15: 1.332
- C7-C16: 1.526
- C16-O17: 1.460
- O17-C18: 1.331
- C18-F19: 1.324
- C18-F20: 1.345
- C18-F21: 1.337
- C16-C22: 1.517
- C22-C4: 1.535
- N15:C10: 1.334

angle: value (degrees)
- C1-N2-C3: 110.1
- C1-N2-C4: 114.5
- C3-N2-C4: 112.3
- N2-C4-C5: 111.5
- N2-C4-C22: 114.9
- C5-C4-C22: 110.0
- C4-C5-C6: 110.8
- C5-C6-C7: 112.8
- C6-C7-C8: 111.3
- C6-C7-C16: 110.0
- C8-C7-C16: 112.7
- C7-C8-C9: 115.1
- C8-C9-C10: 113.3
- C9-C10-N11: 117.8

**CN(C)[C@@H]1CC[C@H](CCc2nccnn2)[C@H](OC(F)(F)F)C1**

bond: length (Å)
- C1-N2: 1.451
- N2-C3: 1.452
- N2-C4: 1.463
- C4-C5: 1.533
- C5-C6: 1.527
- C6-C7: 1.534
- C7-C8: 1.531
- C8-C9: 1.530
- C9-C10: 1.499
- C10:N11: 1.345
- N11:C12: 1.320
- C12:C13: 1.393
- C13:N14: 1.326
- N14:N15: 1.332
- C7-C16: 1.527
- C16-O17: 1.453
- O17-C18: 1.331
- C18-F19: 1.342
- C18-F20: 1.341
- C18-F21: 1.322
- C16-C22: 1.516
- C22-C4: 1.528
- N15:C10: 1.336

angle: value (degrees)
- C1-N2-C3: 110.0
- C1-N2-C4: 112.2
- C3-N2-C4: 114.5
- N2-C4-C5: 115.9
- N2-C4-C22: 110.5
- C5-C4-C22: 110.6
- C4-C5-C6: 110.5
- C5-C6-C7: 112.3
- C6-C7-C8: 114.6
- C6-C7-C16: 106.8
- C8-C7-C16: 111.8
- C7-C8-C9: 114.0
- C8-C9-C10: 114.4
- C9-C10-N11: 117.6